Calculated conformers (isolated molecules, atoms numbered as in the SMILES, hydrogens last, from a machine-learned potential, ±0.1 kcal/mol)

CC(C)(c1nnsn1)[C@@H](Br)O[C@@H]1CCO[C@@H]2CC[C@@H]2C1:

conformer	shape	ΔE (kcal/mol)
1	C1-C2-C4-N5 -174°; C1-C2-C9-Br10 -64°; C2-C9-O11-C12 161°; C9-O11-C12-C13 -93°	0.00
2	C1-C2-C4-N5 5°; C1-C2-C9-Br10 -64°; C2-C9-O11-C12 161°; C9-O11-C12-C13 -82°	0.88
3	C1-C2-C4-N5 118°; C1-C2-C9-Br10 174°; C2-C9-O11-C12 175°; C9-O11-C12-C13 -55°	1.20
4	C1-C2-C4-N5 66°; C1-C2-C9-Br10 60°; C2-C9-O11-C12 160°; C9-O11-C12-C13 -86°	1.40
5	C1-C2-C4-N5 -174°; C1-C2-C9-Br10 -64°; C2-C9-O11-C12 161°; C9-O11-C12-C13 -87°	1.49

CC(C)(c1nnsn1)[C@@H](Br)O[C@@H]1CCO[C@H]2CC[C@H]2C1:

conformer	shape	ΔE (kcal/mol)
1	C1-C2-C4-N5 -135°; C1-C2-C9-Br10 61°; C2-C9-O11-C12 173°; C9-O11-C12-C13 -55°	0.00
2	C1-C2-C4-N5 65°; C1-C2-C9-Br10 61°; C2-C9-O11-C12 161°; C9-O11-C12-C13 -82°	1.84
3	C1-C2-C4-N5 175°; C1-C2-C9-Br10 -66°; C2-C9-O11-C12 162°; C9-O11-C12-C13 -86°	3.60
4	C1-C2-C4-N5 -5°; C1-C2-C9-Br10 -65°; C2-C9-O11-C12 135°; C9-O11-C12-C13 -170°	4.56
5	C1-C2-C4-N5 163°; C1-C2-C9-Br10 62°; C2-C9-O11-C12 162°; C9-O11-C12-C13 -95°	5.94

C=C[C@@H](O)N/C=C/c1ccc(OC)cc1:

conformer	shape	ΔE (kcal/mol)
1	C1-C2-C3-O4 -2°; C2-C3-O4-H20 172°; C2-C3-N5-C6 175°; C3-N5-C6-C7 -15°; C6-C7-C8-C9 -160°	0.00
2	C1-C2-C3-O4 -4°; C2-C3-O4-H20 174°; C2-C3-N5-C6 175°; C3-N5-C6-C7 -19°; C6-C7-C8-C9 157°	0.33
3	C1-C2-C3-O4 1°; C2-C3-O4-H20 175°; C2-C3-N5-C6 170°; C3-N5-C6-C7 139°; C6-C7-C8-C9 162°	0.37
4	C1-C2-C3-O4 -147°; C2-C3-O4-H20 176°; C2-C3-N5-C6 174°; C3-N5-C6-C7 -14°; C6-C7-C8-C9 -163°	0.41
5	C1-C2-C3-O4 -7°; C2-C3-O4-H20 -65°; C2-C3-N5-C6 170°; C3-N5-C6-C7 148°; C6-C7-C8-C9 -21°	2.02

C=C[C@@H](O)N/C=C\c1ccc(OC)cc1:

conformer	shape	ΔE (kcal/mol)
1	C1-C2-C3-O4 -1°; C2-C3-O4-H20 174°; C2-C3-N5-C6 169°; C3-N5-C6-C7 147°; C6-C7-C8-C9 -144°	0.00
2	C1-C2-C3-O4 -1°; C2-C3-O4-H20 168°; C2-C3-N5-C6 87°; C3-N5-C6-C7 -152°; C6-C7-C8-C9 148°	0.99
3	C1-C2-C3-O4 129°; C2-C3-O4-H20 169°; C2-C3-N5-C6 80°; C3-N5-C6-C7 -150°; C6-C7-C8-C9 145°	1.05
4	C1-C2-C3-O4 118°; C2-C3-O4-H20 72°; C2-C3-N5-C6 168°; C3-N5-C6-C7 -154°; C6-C7-C8-C9 146°	1.14
5	C1-C2-C3-O4 -106°; C2-C3-O4-H20 50°; C2-C3-N5-C6 72°; C3-N5-C6-C7 151°; C6-C7-C8-C9 33°	2.11

C#CCC(=O)OCc1ccc(OC)cc1:

conformer	shape	ΔE (kcal/mol)
1	C2-C3-C4-O5 8°; C3-C4-O6-C7 -176°; C4-O6-C7-C8 84°; O6-C7-C8-C9 -96°; C10-C11-O12-C13 -1°	0.00
2	C2-C3-C4-O5 11°; C3-C4-O6-C7 -176°; C4-O6-C7-C8 86°; O6-C7-C8-C9 -93°; C10-C11-O12-C13 179°	0.18
3	C2-C3-C4-O5 114°; C3-C4-O6-C7 176°; C4-O6-C7-C8 -83°; O6-C7-C8-C9 97°; C10-C11-O12-C13 0°	0.18
4	C2-C3-C4-O5 -139°; C3-C4-O6-C7 176°; C4-O6-C7-C8 -84°; O6-C7-C8-C9 100°; C10-C11-O12-C13 0°	0.20
5	C2-C3-C4-O5 134°; C3-C4-O6-C7 178°; C4-O6-C7-C8 -82°; O6-C7-C8-C9 -79°; C10-C11-O12-C13 -180°	0.27

COCN(C(=O)O)S(C)(=O)=O:

conformer	shape	ΔE (kcal/mol)
1	C1-O2-C3-N4 -75°; O2-C3-N4-C5 98°; C3-N4-C5-O6 -1°; N4-C5-O7-H17 -6°; C3-N4-S8-C9 82°; hydrogen bond O7-H···O10 1.70 Å	0.00
2	C1-O2-C3-N4 -172°; O2-C3-N4-C5 86°; C3-N4-C5-O6 3°; N4-C5-O7-H17 -7°; C3-N4-S8-C9 83°; hydrogen bond O7-H···O10 1.73 Å	0.93
3	C1-O2-C3-N4 -177°; O2-C3-N4-C5 -77°; C3-N4-C5-O6 157°; N4-C5-O7-H17 179°; C3-N4-S8-C9 -97°	2.53
4	C1-O2-C3-N4 -180°; O2-C3-N4-C5 86°; C3-N4-C5-O6 17°; N4-C5-O7-H17 -177°; C3-N4-S8-C9 94°	2.68
5	C1-O2-C3-N4 72°; O2-C3-N4-C5 81°; C3-N4-C5-O6 7°; N4-C5-O7-H17 8°; C3-N4-S8-C9 -93°; hydrogen bond O7-H···O10 1.75 Å	2.82